Computed conformers of O=[N+]([O-])[C@]1(B(O)O)CCCSCC1 (gas phase, atoms numbered as in the SMILES, hydrogens last, ±0.4 kJ/mol):

| conformer | shape | ΔE (kJ/mol) |
| --- | --- | --- |
| 1 | O1-N2-C4-B5 161°; N2-C4-B5-O6 -78°; C4-B5-O6-H14 175°; C4-B5-O7-H15 -177° | 0.0 |
| 2 | O1-N2-C4-B5 -142°; N2-C4-B5-O6 -120°; C4-B5-O6-H14 -179°; C4-B5-O7-H15 -178° | 3.2 |
| 3 | O1-N2-C4-B5 -30°; N2-C4-B5-O6 -71°; C4-B5-O6-H14 176°; C4-B5-O7-H15 -179° | 4.6 |